## Bridge cut from potassium bromide, K29Br29, heated, 1.5 ps at each temperature, calculated

temperature (K)  bonds left from before heating  pieces  outcome
300              100%                            1       bends but holds
700              94%                             1       bends but holds
1100             90%                             1       bends but holds
1600             73%                             1       rearranges
2200             42%                             1       loses its order